Calculated forces (eV/Å, ±0.009) and positions (Å), distorted molecules. Atoms in the order of the SMILES, hydrogens last

## CS(=O)(=O)C[C@@H](O)CCl

Energy above the relaxed shape: 6.68 eV

| atom | Fx (eV/Å) | Fy (eV/Å) | Fz (eV/Å) | x (Å) | y (Å) | z (Å) |
| --- | --- | --- | --- | --- | --- | --- |
| C1 | -3.29 | -7.06 | -6.05 | 0.17 | 0.30 | -2.37 |
| S2 | -1.79 | 1.63 | -2.03 | -0.36 | 1.14 | -1.08 |
| O3 | 7.75 | 4.64 | 3.34 | 0.85 | 1.70 | -0.84 |
| O4 | -2.83 | 0.61 | -0.43 | -1.40 | 2.02 | -1.36 |
| C5 | -13.14 | 5.08 | -3.51 | -0.60 | 0.21 | 0.26 |
| C6 | 12.76 | -8.21 | 12.41 | 0.41 | -0.27 | 0.81 |
| O7 | 0.54 | 3.75 | -7.50 | 1.16 | 0.57 | 1.88 |
| C8 | 3.24 | -2.21 | -6.44 | 0.05 | -1.30 | 2.14 |
| Cl9 | 0.00 | -0.14 | 0.85 | -0.72 | -2.72 | 1.25 |
| H10 | 2.49 | 1.12 | 1.11 | -0.85 | -0.36 | -2.77 |
| H11 | -0.52 | 0.69 | 0.33 | 0.93 | -0.48 | -2.16 |
| H12 | 0.02 | 1.09 | 1.39 | 0.40 | 0.69 | -3.38 |
| H13 | 0.70 | -1.07 | -0.52 | -1.15 | 0.99 | 0.90 |
| H14 | -0.58 | -0.90 | 0.08 | -1.37 | -0.49 | 0.01 |
| H15 | -1.06 | 0.47 | 0.05 | 1.23 | -0.81 | 0.27 |
| H16 | -0.41 | -1.64 | 4.61 | 1.44 | 1.26 | 0.89 |
| H17 | -1.26 | 0.40 | -0.27 | 1.04 | -1.63 | 2.56 |
| H18 | -2.61 | 1.73 | 2.59 | -0.63 | -0.89 | 2.72 |

Bond to hydrogen, length, relaxed length, force on H away from its neighbour:
C1–H10 1.28 1.08 -2.91
C1–H11 1.11 1.09 -0.78
C1–H12 1.11 1.09 -0.88
C5–H13 1.15 1.09 -1.35
C5–H14 1.07 1.09 0.99
C6–H15 1.12 1.10 -1.03
O7–H16 1.24 0.96 -4.69
C8–H17 1.12 1.09 -1.33
C8–H18 0.98 1.08 4.05

## C[Si](C)(C)/C(=C\CCO)C1CC1

Energy above the relaxed shape: 10.54 eV

| atom | Fx (eV/Å) | Fy (eV/Å) | Fz (eV/Å) | x (Å) | y (Å) | z (Å) |
| --- | --- | --- | --- | --- | --- | --- |
| C1 | 2.13 | 2.80 | 3.81 | 0.41 | 2.26 | 0.83 |
| Si2 | -2.32 | 0.45 | 2.77 | -0.03 | 1.14 | -0.62 |
| C3 | -2.49 | 2.75 | -3.31 | 0.85 | 1.73 | -2.04 |
| C4 | 6.50 | -13.43 | 3.85 | -1.88 | 1.59 | -0.83 |
| C5 | -1.35 | 4.55 | 0.31 | 0.41 | -0.71 | -0.11 |
| C6 | 2.90 | -5.11 | -2.91 | -0.16 | -1.17 | 1.01 |
| C7 | -0.18 | 3.22 | 3.71 | -1.18 | -0.71 | 1.91 |
| C8 | -0.95 | 1.31 | 1.33 | -2.49 | -1.44 | 1.80 |
| O9 | -22.80 | 9.79 | 19.89 | -2.96 | -1.19 | 0.43 |
| C10 | -0.41 | -3.94 | -1.51 | 1.43 | -1.12 | -1.05 |
| C11 | -0.77 | -2.47 | -8.19 | 2.31 | -2.38 | -0.55 |
| C12 | 3.33 | 8.96 | -1.81 | 2.92 | -1.18 | -0.78 |
| H13 | 1.05 | 0.25 | -3.30 | -0.09 | 2.11 | 1.97 |
| H14 | -1.07 | -2.46 | -0.19 | 0.46 | 3.45 | 0.68 |
| H15 | -1.52 | -0.85 | -0.46 | 1.55 | 2.26 | 1.11 |
| H16 | 0.89 | -0.07 | 0.73 | 0.44 | 1.29 | -2.99 |
| H17 | -0.55 | -1.67 | 0.98 | 0.75 | 2.87 | -2.29 |
| H18 | 3.32 | -0.96 | -0.06 | 1.86 | 1.72 | -1.94 |
| H19 | -2.41 | -3.13 | -5.68 | -2.26 | 1.28 | -1.65 |
| H20 | -2.20 | -1.44 | 3.20 | -2.50 | 1.30 | -0.11 |
| H21 | -1.26 | 17.40 | -1.72 | -1.98 | 2.42 | -0.96 |
| H22 | -1.05 | 2.99 | 0.81 | 0.17 | -2.39 | 1.06 |
| H23 | 0.56 | -1.80 | -0.88 | -1.39 | 0.44 | 1.98 |
| H24 | -1.09 | -0.16 | -1.02 | -0.68 | -0.85 | 2.95 |
| H25 | -0.45 | -1.46 | -0.62 | -2.21 | -2.43 | 2.04 |
| H26 | 1.37 | -0.15 | -3.00 | -3.23 | -1.16 | 2.73 |
| H27 | 22.57 | -10.56 | -17.93 | -2.43 | -1.45 | 0.02 |
| H28 | 1.64 | 0.04 | 1.71 | 0.94 | -1.20 | -2.10 |
| H29 | -1.07 | -2.45 | 6.56 | 2.21 | -2.62 | 0.36 |
| H30 | -0.56 | 1.42 | 2.09 | 2.52 | -3.19 | -1.37 |
| H31 | -1.95 | -0.75 | 2.88 | 3.64 | -0.96 | -1.77 |
| H32 | 0.16 | -3.08 | -2.02 | 3.10 | -0.28 | 0.09 |

Bond to hydrogen, length, relaxed length, force on H away from its neighbour:
C1–H13 1.25 1.09 -3.45
C1–H14 1.20 1.10 -2.46
C1–H15 1.17 1.08 -1.59
C3–H16 1.12 1.09 -0.91
C3–H17 1.17 1.09 -1.79
C3–H18 1.01 1.09 3.31
C4–H19 0.96 1.09 6.85
C4–H20 0.99 1.09 4.11
C4–H21 0.85 1.09 17.48
C6–H22 1.26 1.09 -3.13
C7–H23 1.17 1.08 -1.92
C7–H24 1.16 1.09 -1.36
C8–H25 1.06 1.09 1.11
C8–H26 1.22 1.09 -3.15
O9–H27 0.72 0.96 30.69
C10–H28 1.16 1.08 -2.24
C11–H29 0.95 1.08 7.04
C11–H30 1.17 1.07 -2.54
C12–H31 1.24 1.08 -3.55
C12–H32 1.26 1.09 -3.56

## C=C(C)/N=C\C=C\SC

Energy above the relaxed shape: 0.20 eV

| atom | Fx (eV/Å) | Fy (eV/Å) | Fz (eV/Å) | x (Å) | y (Å) | z (Å) |
| --- | --- | --- | --- | --- | --- | --- |
| C1 | 0.67 | -1.07 | -0.52 | -1.77 | -0.17 | 1.50 |
| C2 | -1.06 | 0.71 | 0.35 | -1.49 | -1.16 | 0.60 |
| C3 | -0.02 | -0.51 | 0.68 | -2.44 | -1.53 | -0.53 |
| N4 | -0.41 | -0.05 | 0.01 | -0.36 | -1.97 | 0.70 |
| C5 | 1.07 | -1.40 | -0.21 | 0.79 | -1.46 | 0.47 |
| C6 | 0.97 | 0.60 | 0.03 | 1.11 | -0.14 | 0.01 |
| C7 | -1.94 | 1.51 | -0.45 | 2.42 | 0.18 | -0.19 |
| S8 | 0.32 | -0.57 | 0.23 | 3.05 | 1.71 | -0.73 |
| C9 | -1.56 | 0.57 | -1.07 | 1.59 | 2.68 | -0.85 |
| H10 | -0.24 | 0.01 | -0.18 | -1.07 | 0.04 | 2.31 |
| H11 | -0.26 | 0.27 | 0.02 | -2.71 | 0.33 | 1.46 |
| H12 | 0.18 | 0.67 | 0.16 | -2.71 | -2.61 | -0.49 |
| H13 | -0.04 | 0.20 | -0.19 | -1.94 | -1.38 | -1.48 |
| H14 | 0.41 | -0.18 | -0.15 | -3.37 | -0.93 | -0.46 |
| H15 | -0.56 | 0.81 | 0.06 | 1.64 | -2.19 | 0.54 |
| H16 | 0.21 | -0.11 | -0.03 | 0.30 | 0.58 | -0.12 |
| H17 | 1.12 | -1.18 | 0.30 | 3.18 | -0.51 | -0.03 |
| H18 | -0.06 | -0.59 | 0.22 | 1.88 | 3.71 | -1.16 |
| H19 | 0.89 | 0.36 | 0.85 | 0.87 | 2.29 | -1.64 |
| H20 | 0.29 | -0.06 | -0.10 | 1.03 | 2.75 | 0.09 |

Bond to hydrogen, length, relaxed length, force on H away from its neighbour:
C1–H10 1.09 1.07 -0.29
C1–H11 1.07 1.08 0.36
C3–H12 1.11 1.08 -0.69
C3–H13 1.08 1.10 0.18
C3–H14 1.11 1.09 -0.45
C5–H15 1.12 1.09 -0.95
C6–H16 1.09 1.08 -0.22
C7–H17 1.04 1.09 1.65
C9–H18 1.11 1.09 -0.62
C9–H19 1.14 1.09 -1.28
C9–H20 1.10 1.09 -0.24

## NCC(=O)OCCO

Energy above the relaxed shape: 0.23 eV

| atom | Fx (eV/Å) | Fy (eV/Å) | Fz (eV/Å) | x (Å) | y (Å) | z (Å) |
| --- | --- | --- | --- | --- | --- | --- |
| N1 | 1.63 | -0.22 | -0.02 | -1.89 | -2.52 | 0.12 |
| C2 | -1.84 | 0.49 | 1.69 | -0.51 | -2.04 | 0.37 |
| C3 | 1.31 | -0.70 | -0.47 | -0.24 | -0.65 | -0.13 |
| O4 | -0.57 | 0.62 | -0.10 | -0.98 | 0.00 | -0.81 |
| O5 | -1.14 | -0.86 | 0.00 | 1.03 | -0.28 | 0.16 |
| C6 | 0.55 | 2.04 | 1.29 | 1.46 | 0.93 | -0.41 |
| C7 | 1.35 | -0.24 | -0.45 | 0.87 | 2.19 | 0.31 |
| O8 | -1.05 | -0.66 | -0.57 | -0.29 | 2.70 | -0.26 |
| H9 | -0.20 | 0.26 | -0.12 | -2.56 | -1.89 | 0.52 |
| H10 | -0.27 | 0.19 | 0.25 | -2.03 | -2.57 | -0.89 |
| H11 | -0.20 | -0.25 | -0.79 | -0.32 | -1.99 | 1.47 |
| H12 | 0.64 | -0.52 | -0.47 | 0.19 | -2.72 | -0.03 |
| H13 | 0.17 | 0.00 | -0.06 | 2.53 | 0.93 | -0.20 |
| H14 | -0.38 | -0.29 | -0.55 | 1.32 | 1.01 | -1.47 |
| H15 | -0.16 | -0.28 | -0.10 | 1.62 | 2.99 | 0.25 |
| H16 | -0.13 | -0.31 | 0.28 | 0.75 | 1.98 | 1.37 |
| H17 | 0.31 | 0.73 | 0.19 | -0.82 | 1.92 | -0.54 |

Bond to hydrogen, length, relaxed length, force on H away from its neighbour:
N1–H9 1.00 1.01 0.25
N1–H10 1.02 1.01 -0.22
C2–H11 1.12 1.09 -0.82
C2–H12 1.05 1.09 0.94
C6–H13 1.09 1.09 0.16
C6–H14 1.07 1.09 0.57
C7–H15 1.10 1.09 -0.31
C7–H16 1.09 1.09 0.35
O8–H17 0.98 0.97 -0.80

## NC/C=C/[C@@H](O)c1ccc(F)cc1

Energy above the relaxed shape: 1.63 eV

| atom | Fx (eV/Å) | Fy (eV/Å) | Fz (eV/Å) | x (Å) | y (Å) | z (Å) |
| --- | --- | --- | --- | --- | --- | --- |
| N1 | -4.44 | -1.32 | 0.43 | 0.81 | -3.27 | 2.19 |
| C2 | 1.19 | 1.07 | -2.49 | 1.76 | -2.56 | 1.48 |
| C3 | 0.66 | -2.37 | 5.56 | 1.45 | -1.07 | 1.36 |
| C4 | 1.17 | 1.53 | -3.78 | 1.22 | -0.41 | 0.30 |
| C5 | -3.61 | -0.09 | -5.25 | 1.01 | 1.04 | 0.30 |
| O6 | 2.37 | -1.42 | 1.27 | 1.94 | 1.85 | -0.38 |
| C7 | 1.35 | -0.35 | -0.65 | -0.37 | 1.30 | -0.50 |
| C8 | -2.49 | 0.68 | -0.77 | -1.57 | 1.02 | 0.10 |
| C9 | 5.33 | -0.29 | 1.33 | -2.86 | 1.23 | -0.57 |
| C10 | -5.22 | -1.20 | -0.20 | -2.73 | 1.67 | -1.85 |
| F11 | 1.20 | 0.40 | 0.34 | -3.95 | 1.74 | -2.54 |
| C12 | 3.65 | 1.05 | -0.28 | -1.61 | 1.79 | -2.54 |
| C13 | 0.40 | 0.04 | 0.62 | -0.39 | 1.67 | -1.86 |
| H14 | 1.96 | 0.00 | 1.17 | -0.14 | -3.25 | 1.68 |
| H15 | 0.13 | 0.39 | -0.04 | 1.02 | -4.25 | 2.30 |
| H16 | -0.10 | 0.07 | -0.40 | 1.90 | -2.93 | 0.46 |
| H17 | 0.91 | 0.61 | 0.60 | 2.70 | -2.80 | 1.93 |
| H18 | 0.07 | -0.52 | -1.09 | 1.35 | -0.56 | 2.37 |
| H19 | -0.37 | -0.10 | -0.05 | 1.40 | -0.86 | -0.67 |
| H20 | -0.38 | 1.52 | 4.20 | 0.81 | 1.37 | 1.21 |
| H21 | -0.92 | 1.02 | -1.04 | 2.79 | 1.52 | 0.03 |
| H22 | -0.17 | -0.32 | 0.83 | -1.56 | 0.68 | 1.10 |
| H23 | -1.87 | -0.18 | 0.46 | -3.71 | 0.98 | -0.03 |
| H24 | -0.39 | -0.05 | -0.76 | -1.56 | 2.18 | -3.53 |
| H25 | -0.44 | -0.17 | 0.00 | 0.56 | 1.91 | -2.34 |

Bond to hydrogen, length, relaxed length, force on H away from its neighbour:
N1–H14 1.08 1.01 -2.28
N1–H15 1.01 1.02 -0.36
C2–H16 1.09 1.09 0.34
C2–H17 1.07 1.09 0.92
C3–H18 1.14 1.08 -1.21
C4–H19 1.08 1.08 0.02
C5–H20 0.99 1.10 4.45
O6–H21 1.00 0.95 -1.55
C8–H22 1.06 1.09 0.89
C9–H23 1.04 1.08 1.81
C12–H24 1.07 1.08 0.67
C13–H25 1.09 1.08 -0.42

## N=C(CB(O)O)OCc1ccc(C(F)(F)F)cc1

Energy above the relaxed shape: 0.30 eV

| atom | Fx (eV/Å) | Fy (eV/Å) | Fz (eV/Å) | x (Å) | y (Å) | z (Å) |
| --- | --- | --- | --- | --- | --- | --- |
| N1 | -0.66 | -0.21 | 0.71 | 2.67 | -0.79 | 0.14 |
| C2 | -0.04 | 0.35 | -0.83 | 1.83 | -1.72 | 0.39 |
| C3 | -0.59 | -0.73 | 0.86 | 1.65 | -3.05 | -0.27 |
| B4 | 0.53 | 0.57 | 0.58 | 0.25 | -3.26 | -1.09 |
| O5 | 0.03 | 0.94 | 1.19 | -0.88 | -2.62 | -0.70 |
| O6 | 0.55 | -0.26 | 0.05 | 0.18 | -4.07 | -2.18 |
| O7 | -0.59 | 0.23 | 0.90 | 0.85 | -1.51 | 1.27 |
| C8 | 0.44 | 0.63 | 0.19 | 0.82 | -0.23 | 1.93 |
| C9 | 0.29 | -1.11 | 0.87 | 0.04 | 0.79 | 1.13 |
| C10 | -1.83 | -0.23 | -0.48 | -1.33 | 0.76 | 1.19 |
| C11 | 0.30 | 0.30 | -0.06 | -2.12 | 1.61 | 0.43 |
| C12 | -1.34 | 0.63 | -0.18 | -1.46 | 2.56 | -0.37 |
| C13 | 0.78 | -0.66 | 0.77 | -2.29 | 3.58 | -1.15 |
| F14 | -0.97 | -0.27 | -0.39 | -3.40 | 3.04 | -1.58 |
| F15 | 0.27 | 0.05 | -0.48 | -2.64 | 4.61 | -0.35 |
| F16 | -0.06 | 0.38 | 0.32 | -1.63 | 4.04 | -2.22 |
| C17 | 1.26 | -0.72 | 0.34 | -0.10 | 2.65 | -0.40 |
| C18 | 1.56 | 1.30 | -0.66 | 0.65 | 1.72 | 0.34 |
| H19 | 0.92 | -0.24 | -0.84 | 3.30 | -1.13 | -0.55 |
| H20 | 0.45 | -0.11 | -0.32 | 2.50 | -3.27 | -0.88 |
| H21 | 0.00 | 0.62 | -0.75 | 1.64 | -3.82 | 0.56 |
| H22 | -0.02 | -1.22 | -1.48 | -0.75 | -2.02 | 0.09 |
| H23 | -0.57 | 0.24 | 0.05 | 1.03 | -4.48 | -2.37 |
| H24 | -0.37 | -0.46 | 0.00 | 1.84 | 0.16 | 2.08 |
| H25 | 0.14 | 0.03 | -0.49 | 0.34 | -0.42 | 2.91 |
| H26 | 0.17 | -0.01 | 0.26 | -1.85 | 0.00 | 1.76 |
| H27 | 0.31 | -0.06 | 0.04 | -3.20 | 1.57 | 0.44 |
| H28 | -0.05 | 0.11 | -0.08 | 0.41 | 3.38 | -1.01 |
| H29 | -0.92 | -0.10 | -0.07 | 1.76 | 1.76 | 0.31 |

Bond to hydrogen, length, relaxed length, force on H away from its neighbour:
N1–H19 0.99 1.01 1.25
C3–H20 1.07 1.08 0.56
C3–H21 1.13 1.09 -0.97
O5–H22 1.00 0.96 -1.90
O6–H23 0.96 0.96 -0.62
C8–H24 1.10 1.08 -0.51
C8–H25 1.11 1.09 -0.50
C10–H26 1.08 1.09 0.06
C11–H27 1.08 1.08 -0.31
C17–H28 1.08 1.09 0.10
C18–H29 1.11 1.08 -0.92